Calculated bond dissociation enthalpies (gas phase, 298.15 K, machine-learned potential, ±0.02 eV):

NC(=O)c1ccco1:

bond,radicals formed,bond dissociation enthalpy (eV)
C-N,[NH2] + O=[C]c1ccco1,4.358
C-C,N[C]=O + [c]1ccco1,4.771
N-H,[NH]C(=O)c1ccco1 + [H],4.910
C-H,NC(=O)c1cc[c]o1 + [H],5.195
C-H,NC(=O)c1c[c]co1 + [H],5.213
C-H,NC(=O)c1[c]cco1 + [H],5.263

CC1CC(N)C(=O)O1:

bond,radicals formed,bond dissociation enthalpy (eV)
C-H,CC1C[C](N)C(=O)O1 + [H],3.525
C-N,CC1C[CH]C(=O)O1 + [NH2],3.550
C-C,[CH3] + NC1C[CH]OC1=O,3.923
C-H,C[C]1CC(N)C(=O)O1 + [H],4.167
C-H,CC1[CH]C(N)C(=O)O1 + [H],4.352
N-H,CC1CC([NH])C(=O)O1 + [H],4.363
C-H,[CH2]C1CC(N)C(=O)O1 + [H],4.472